Conformers of C[C@H]1O[C@@H](N)[C@]2(C)CCNC[C@H]12, computed (isolated molecules, atoms numbered as in the SMILES, hydrogens last, from a machine-learned potential, ±0.1 kcal/mol):

conformer	shape	relative energy (kcal/mol)
1	O3-C4-N5-H18 -57°; C4 on C6 equatorial; C7 on C6 axial; C2 on C12 axial	0.00
2	O3-C4-N5-H18 60°; C4 on C6 equatorial; C7 on C6 axial; C2 on C12 axial	0.58
3	O3-C4-N5-H18 -53°; C4 on C6 equatorial; C7 on C6 axial; C2 on C12 axial	1.33
4	O3-C4-N5-H18 50°; C4 on C6 axial; C7 on C6 equatorial; C2 on C12 equatorial	1.38
5	O3-C4-N5-H18 -68°	2.10